**Bond dissociation enthalpy by substituent, calculated (gas phase, 298.15 K, ±2 kJ/mol)**

substituent: molecule, product, bond dissociation enthalpy (kJ/mol)
dimethylamino: CN(C)c1cc(N)n[nH]1, CN(C)C1=CC(N)=N[N]1 + [H], 343.4
hydroxy: Nc1cc(O)[nH]n1, NC1=N[N]C(O)=C1 + [H], 355.8
methoxy: COc1cc(N)n[nH]1, COC1=CC(N)=N[N]1 + [H], 364.0
acetamido: CC(=O)Nc1cc(N)n[nH]1, CC(=O)NC1=CC(N)=N[N]1 + [H], 365.5
fluoro: Nc1cc(F)[nH]n1, NC1=N[N]C(F)=C1 + [H], 371.6
mercapto: Nc1cc(S)[nH]n1, NC1=N[N]C(S)=C1 + [H], 372.9
methylthio: CSc1cc(N)n[nH]1, CSC1=CC(N)=N[N]1 + [H], 373.0
cyclopropyl: Nc1cc(C2CC2)[nH]n1, NC1=N[N]C(C2CC2)=C1 + [H], 374.4
acetoxy: CC(=O)Oc1cc(N)n[nH]1, CC(=O)OC1=CC(N)=N[N]1 + [H], 375.0
phenyl: Nc1cc(-c2ccccc2)[nH]n1, NC1=N[N]C(c2ccccc2)=C1 + [H], 375.8
vinyl: C=Cc1cc(N)n[nH]1, C=CC1=CC(N)=N[N]1 + [H], 376.3
chloro: Nc1cc(Cl)[nH]n1, NC1=N[N]C(Cl)=C1 + [H], 379.8
tert-butyl: CC(C)(C)c1cc(N)n[nH]1, CC(C)(C)C1=CC(N)=N[N]1 + [H], 380.1
carbamoyl: NC(=O)c1cc(N)n[nH]1, NC(=O)C1=CC(N)=N[N]1 + [H], 381.6
bromo: Nc1cc(Br)[nH]n1, NC1=N[N]C(Br)=C1 + [H], 381.7
isopropyl: CC(C)c1cc(N)n[nH]1, CC(C)C1=CC(N)=N[N]1 + [H], 382.2
ethyl: CCc1cc(N)n[nH]1, CCC1=CC(N)=N[N]1 + [H], 382.3
benzyl: Nc1cc(Cc2ccccc2)[nH]n1, NC1=N[N]C(Cc2ccccc2)=C1 + [H], 383.0
methyl: Cc1cc(N)n[nH]1, CC1=CC(N)=N[N]1 + [H], 383.1
ethynyl: C#Cc1cc(N)n[nH]1, C#CC1=CC(N)=N[N]1 + [H], 386.0
cyano: N#Cc1cc(N)n[nH]1, N#CC1=CC(N)=N[N]1 + [H], 386.8
hydroxymethyl: Nc1cc(CO)[nH]n1, NC1=N[N]C(CO)=C1 + [H], 386.9
aminomethyl: NCc1cc(N)n[nH]1, NCC1=CC(N)=N[N]1 + [H], 387.4
H: Nc1cc[nH]n1, NC1=N[N]C=C1 + [H], 390.3
methylsulfonyl: CS(=O)(=O)c1cc(N)n[nH]1, CS(=O)(=O)C1=CC(N)=N[N]1 + [H], 391.8
trifluoromethyl: Nc1cc(C(F)(F)F)[nH]n1, NC1=N[N]C(C(F)(F)F)=C1 + [H], 392.6
formyl: Nc1cc(C=O)[nH]n1, NC1=N[N]C(C=O)=C1 + [H], 393.2
acetyl: CC(=O)c1cc(N)n[nH]1, CC(=O)C1=CC(N)=N[N]1 + [H], 393.3
nitro: Nc1cc([N+](=O)[O-])[nH]n1, NC1=N[N]C([N+](=O)[O-])=C1 + [H], 396.3
carboxy: Nc1cc(C(=O)O)[nH]n1, NC1=N[N]C(C(=O)O)=C1 + [H], 401.1
methoxycarbonyl: COC(=O)c1cc(N)n[nH]1, COC(=O)C1=CC(N)=N[N]1 + [H], 401.1

dihydroxyboryl: CS(=O)(=O)COCOCB(O)O, CS(=O)(=O)COCO[CH]B(O)O + [H], 375.2
cyclopropyl: CS(=O)(=O)COCOCC1CC1, CS(=O)(=O)COCO[CH]C1CC1 + [H], 395.4
benzyl: CS(=O)(=O)COCOCCc1ccccc1, CS(=O)(=O)COCO[CH]Cc1ccccc1 + [H], 401.1
2-hydroxyethyl: CS(=O)(=O)COCOCCCO, CS(=O)(=O)COCO[CH]CCO + [H], 402.5
propargyl: C#CCCOCOCS(C)(=O)=O, C#CC[CH]OCOCS(C)(=O)=O + [H], 404.9
isopropyl: CC(C)COCOCS(C)(=O)=O, CC(C)[CH]OCOCS(C)(=O)=O + [H], 405.2
H: COCOCS(C)(=O)=O, [CH2]OCOCS(C)(=O)=O + [H], 408.7
difluoromethyl: CS(=O)(=O)COCOCC(F)F, CS(=O)(=O)COCO[CH]C(F)F + [H], 410.9
fluoro: CS(=O)(=O)COCOCF, CS(=O)(=O)COCO[CH]F + [H], 423.1

diazomethyl: CC(C)C=[N+]=[N-], [CH3] + C[CH]C=[N+]=[N-], 262.4
vinyl: C=CC(C)C, C=C[CH]C + [CH3], 309.5
ethynyl: C#CC(C)C, C#C[CH]C + [CH3], 326.0
formyl: CC(C)C=O, [CH3] + C[CH]C=O, 331.1
acetyl: CC(=O)C(C)C, C[CH]C(C)=O + [CH3], 334.1
dimethylamino: CC(C)N(C)C, [CH3] + C[CH]N(C)C, 337.3
azidocarbonyl: CC(C)C(=O)N=[N+]=[N-], [CH3] + C[CH]C(=O)N=[N+]=[N-], 339.8
azido: CC(C)N=[N+]=[N-], [CH3] + C[CH]N=[N+]=[N-], 341.2
cyano: CC(C)C#N, [CH3] + C[CH]C#N, 342.1
carboxy: CC(C)C(=O)O, [CH3] + C[CH]C(=O)O, 344.1
methoxycarbonyl: COC(=O)C(C)C, C[CH]C(=O)OC + [CH3], 344.7
carbamoyl: CC(C)C(N)=O, [CH3] + C[CH]C(N)=O, 346.2
peroxycarboxy: CC(C)C(=O)OO, [CH3] + C[CH]C(=O)OO, 346.6
amino: CC(C)N, [CH3] + C[CH]N, 347.9
mercapto: CC(C)S, [CH3] + C[CH]S, 350.3
acetamido: CC(=O)NC(C)C, C[CH]NC(C)=O + [CH3], 350.9
methoxy: COC(C)C, C[CH]OC + [CH3], 359.0
dimethylphosphoryl: CC(C)P(C)(C)=O, [CH3] + C[CH]P(C)(C)=O, 362.2
hydroxy: CC(C)O, [CH3] + C[CH]O, 363.0
cyclopropyl: CC(C)C1CC1, [CH3] + C[CH]C1CC1, 363.7
isopropyl: CC(C)C(C)C, [CH3] + C[CH]C(C)C, 364.7
nitro: CC(C)[N+](=O)[O-], [CH3] + C[CH][N+](=O)[O-], 365.0
dimethoxyphosphoryl: COP(=O)(OC)C(C)C, C[CH]P(=O)(OC)OC + [CH3], 365.1
ethyl: CCC(C)C, C[CH]CC + [CH3], 367.7
phosphono: CC(C)P(=O)(O)O, [CH3] + C[CH]P(=O)(O)O, 367.9
methyl: CC(C)C, [CH3] + C[CH]C, 369.2
chloro: CC(C)Cl, [CH3] + C[CH]Cl, 370.6
aminomethyl: CC(C)CN, [CH3] + C[CH]CN, 371.3
hydroxymethyl: CC(C)CO, [CH3] + C[CH]CO, 371.3
H: CCC, [CH3] + [CH2]C, 372.4
benzyl: CC(C)Cc1ccccc1, [CH3] + C[CH]Cc1ccccc1, 372.6
bromo: CC(C)Br, [CH3] + C[CH]Br, 374.6
acetoxy: CC(=O)OC(C)C, C[CH]OC(C)=O + [CH3], 375.0
methylsulfonyloxy: CC(C)OS(C)(=O)=O, [CH3] + C[CH]OS(C)(=O)=O, 377.0
methylsulfonyl: CC(C)S(C)(=O)=O, [CH3] + C[CH]S(C)(=O)=O, 378.2
phosphonooxy: CC(C)OP(=O)(O)O, [CH3] + C[CH]OP(=O)(O)O, 379.0
dimethoxyphosphoryloxy: COP(=O)(OC)OC(C)C, C[CH]OP(=O)(OC)OC + [CH3], 380.1
trifluoromethyl: CC(C)C(F)(F)F, [CH3] + C[CH]C(F)(F)F, 381.5
sulfooxy: CC(C)OS(=O)(=O)O, [CH3] + C[CH]OS(=O)(=O)O, 383.8
fluoro: CC(C)F, [CH3] + C[CH]F, 384.7